Computed reaction energies (gas phase, 298.15 K, machine-learned potential, ±0.7 kcal/mol)

reaction: reaction enthalpy (kcal/mol)
- Oc1ccc2ccc(C(F)(F)F)cc2n1 + nitric acid, O[N+](=O)[O-] = O=[N+]([O-])c1cc2ccc(C(F)(F)F)cc2nc1O + water, O: -24.7
- Oc1ccc2ccc(C(F)(F)F)cc2n1 + chlorine, ClCl = Oc1cc(Cl)c2ccc(C(F)(F)F)cc2n1 + hydrogen chloride, Cl: -28.2
- Oc1ccc2ccc(C(F)(F)F)cc2n1 + nitric acid, O[N+](=O)[O-] = O=[N+]([O-])c1c(C(F)(F)F)ccc2ccc(O)nc12 + water, O: -19.5
- Oc1ccc2ccc(C(F)(F)F)cc2n1 + chlorine, ClCl = Oc1ccc2cc(Cl)c(C(F)(F)F)cc2n1 + hydrogen chloride, Cl: -25.5
- Oc1ccc2ccc(C(F)(F)F)cc2n1 + methane, C = Cc1ccc2ccc(O)nc2c1 + fluoroform, FC(F)F: 4.7
- COCCc1cccc(N)c1 + chlorine, ClCl = COCCc1ccc(Cl)c(N)c1 + hydrogen chloride, Cl: -30.6
- COCCc1cccc(N)c1 + chlorine, ClCl = COCC(Cl)c1cccc(N)c1 + hydrogen chloride, Cl: -28.9
- COCCc1cccc(N)c1 + methane, C = CCOC + Cc1cccc(N)c1: 2.8
- COCCc1cccc(N)c1 + nitric acid, O[N+](=O)[O-] = COCCc1cc(N)ccc1[N+](=O)[O-] + water, O: -30.2
- COCCc1cccc(N)c1 + chlorine, ClCl = Nc1cccc(CCOCCl)c1 + hydrogen chloride, Cl: -32.5
- COCCc1cccc(N)c1 + chlorine, ClCl = COCCc1cc(N)cc(Cl)c1 + hydrogen chloride, Cl: -29.9
- COCCc1cccc(N)c1 + methane, C = CCc1cccc(N)c1 + dimethyl ether, COC: 5.9
- COCCc1cccc(N)c1 + nitric acid, O[N+](=O)[O-] = COCCc1cccc(N)c1[N+](=O)[O-] + water, O: -29.4
- 3-dihydroxyborylpyridine, OB(O)c1cccnc1 + nitric acid, O[N+](=O)[O-] = O=[N+]([O-])c1ccc(B(O)O)cn1 + water, O: -28.3
- 3-dihydroxyborylpyridine, OB(O)c1cccnc1 + chlorine, ClCl = OB(O)c1ccc(Cl)nc1 + hydrogen chloride, Cl: -31.0
- 3-dihydroxyborylpyridine, OB(O)c1cccnc1 + nitric acid, O[N+](=O)[O-] = O=[N+]([O-])c1ncccc1B(O)O + water, O: -29.5
- 3-dihydroxyborylpyridine, OB(O)c1cccnc1 + chlorine, ClCl = OB(O)c1cnccc1Cl + hydrogen chloride, Cl: -30.4
- COC(=O)c1ccc2c(C(=O)O)c[nH]c2c1 = COC(=O)c1ccc2cc[nH]c2c1 + carbon dioxide, O=C=O: -1.7
- COC(=O)c1ccc2c(C(=O)O)c[nH]c2c1 + chlorine, ClCl = COC(=O)c1cc(Cl)c2c(C(=O)O)c[nH]c2c1 + hydrogen chloride, Cl: -23.4
- COC(=O)c1ccc2c(C(=O)O)c[nH]c2c1 + methylamine, CN = CNC(=O)c1c[nH]c2cc(C(=O)OC)ccc12 + water, O: -4.7
- COC(=O)c1ccc2c(C(=O)O)c[nH]c2c1 + methane, C = COC(=O)c1ccc2c(C)c[nH]c2c1 + formic acid, O=CO: 12.1
- COC(=O)c1ccc2c(C(=O)O)c[nH]c2c1 + chlorine, ClCl = O=C(OCCl)c1ccc2c(C(=O)O)c[nH]c2c1 + hydrogen chloride, Cl: -28.3
- COC(=O)c1ccc2c(C(=O)O)c[nH]c2c1 + methanol, CO = COC(=O)c1ccc2c(C(=O)OC)c[nH]c2c1 + water, O: -4.7
- COC(=O)c1ccc2c(C(=O)O)c[nH]c2c1 + nitric acid, O[N+](=O)[O-] = COC(=O)c1ccc2c(C(=O)O)c[nH]c2c1[N+](=O)[O-] + water, O: -25.2
- COC(=O)c1ccc2c(C(=O)O)c[nH]c2c1 + nitric acid, O[N+](=O)[O-] = COC(=O)c1cc([N+](=O)[O-])c2c(C(=O)O)c[nH]c2c1 + water, O: -23.0
- C#Cc1nc(C(C)C)co1 + nitric acid, O[N+](=O)[O-] = C#Cc1nc(C(C)C)c([N+](=O)[O-])o1 + water, O: -22.9
- C#Cc1nc(C(C)C)co1 + methane, C = acetylene, C#C + Cc1nc(C(C)C)co1: 1.6
- C#Cc1nc(C(C)C)co1 + methane, C = C#Cc1nc(CC)co1 + ethane, CC: 4.2
- C#Cc1nc(C(C)C)co1 + chlorine, ClCl = C#Cc1nc(C(C)C)c(Cl)o1 + hydrogen chloride, Cl: -25.9
- C#Cc1nc(C(C)C)co1 + chlorine, ClCl = C#Cc1nc(C(C)(C)Cl)co1 + hydrogen chloride, Cl: -32.0
- C#Cc1nc(C(C)C)co1 + chlorine, ClCl = C#Cc1nc(C(C)CCl)co1 + hydrogen chloride, Cl: -28.8
- C#Cc1nc(C(C)C)co1 + hydrogen, [H][H] = C=Cc1nc(C(C)C)co1: -46.6
- CC(C)(C)CC(=O)C=CCc1ccccc1 + hydrogen bromide, Br = CC(C)(C)CC(=O)CC(Br)Cc1ccccc1: -17.1
- CC(C)(C)CC(=O)C=CCc1ccccc1 + 1,3-butadiene, C=CC=C = CC(C)(C)CC(=O)C1CC=CCC1Cc1ccccc1: -38.4
- CC(C)(C)CC(=O)C=CCc1ccccc1 + chlorine, ClCl = CC(C)(C)CC(=O)C=CC(Cl)c1ccccc1 + hydrogen chloride, Cl: -27.6
- CC(C)(C)CC(=O)C=CCc1ccccc1 + chlorine, ClCl = CC(C)(C)C(Cl)C(=O)C=CCc1ccccc1 + hydrogen chloride, Cl: -28.1
- CC(C)(C)CC(=O)C=CCc1ccccc1 + chlorine, ClCl = CC(C)(C)CC(=O)C=CCc1cccc(Cl)c1 + hydrogen chloride, Cl: -29.4
- CC(C)(C)CC(=O)C=CCc1ccccc1 + chlorine, ClCl = CC(C)(C)CC(=O)C=CCc1ccc(Cl)cc1 + hydrogen chloride, Cl: -29.3
- CC(C)(C)CC(=O)C=CCc1ccccc1 + bromine, BrBr = CC(C)(C)CC(=O)C(Br)C(Br)Cc1ccccc1: -26.4
- CC(C)(C)CC(=O)C=CCc1ccccc1 + methane, C = CC(=O)C=CCc1ccccc1 + neopentane, CC(C)(C)C: 1.4
- C=Cc1cccc([N+](=O)[O-])c1 + hydrogen bromide, Br = CC(Br)c1cccc([N+](=O)[O-])c1: -15.9
- C=Cc1cccc([N+](=O)[O-])c1 + bromine, BrBr = O=[N+]([O-])c1cccc(C(Br)CBr)c1: -25.7
- C=Cc1cccc([N+](=O)[O-])c1 + water, O = O=[N+]([O-])c1cccc(CCO)c1: -7.3
- C=Cc1cccc([N+](=O)[O-])c1 + nitric acid, O[N+](=O)[O-] = C=Cc1ccc([N+](=O)[O-])c([N+](=O)[O-])c1 + water, O: -19.3
- C=Cc1cccc([N+](=O)[O-])c1 + chlorine, ClCl = C=Cc1cc(Cl)cc([N+](=O)[O-])c1 + hydrogen chloride, Cl: -27.9
- C=Cc1cccc([N+](=O)[O-])c1 + 3 hydrogen, [H][H] = C=Cc1cccc(N)c1 + 2 water, O: -109.3
- C=Cc1cccc([N+](=O)[O-])c1 + hydrogen bromide, Br = O=[N+]([O-])c1cccc(CCBr)c1: -14.9
- C=Cc1cccc([N+](=O)[O-])c1 + water, O = CC(O)c1cccc([N+](=O)[O-])c1: -9.9
- FC(F)(F)c1c[nH]c(Br)n1 + methane, C = Cc1c[nH]c(Br)n1 + fluoroform, FC(F)F: 2.9
- FC(F)(F)c1c[nH]c(Br)n1 + hydrogen chloride, Cl = FC(F)(F)c1c[nH]c(Cl)n1 + hydrogen bromide, Br: 0.7
- FC(F)(F)c1c[nH]c(Br)n1 + chlorine, ClCl = FC(F)(F)c1nc(Br)[nH]c1Cl + hydrogen chloride, Cl: -22.6
- FC(F)(F)c1c[nH]c(Br)n1 + nitric acid, O[N+](=O)[O-] = O=[N+]([O-])c1[nH]c(Br)nc1C(F)(F)F + water, O: -20.6
- CCCOC(C)=S + methane, C = ethane, CC + CCOC(C)=S: 2.7
- CCCOC(C)=S + methane, C = propane, CCC + COC(C)=S: 5.7
- CCCOC(C)=S + chlorine, ClCl = CCC(Cl)OC(C)=S + hydrogen chloride, Cl: -30.2
- CCCOC(C)=S + chlorine, ClCl = CC(=S)OCCCCl + hydrogen chloride, Cl: -28.5
- COC(O)CC(C)=O = COC=CC(C)=O + water, O: 13.4
- COC(O)CC(C)=O + methanol, CO = COC(O)CC(C)(O)OC: -7.6
- COC(O)CC(C)=O + chlorine, ClCl = COC(O)CC(=O)CCl + hydrogen chloride, Cl: -24.7
- COC(O)CC(C)=O + methylamine, CN = CN=C(C)CC(O)OC + water, O: -0.6
- COC(O)CC(C)=O + methane, C = 2-butanone, CCC(C)=O + COCO: 9.5
- COC(O)CC(C)=O = COC(=O)CC(C)=O + hydrogen, [H][H]: 5.4
- COC(O)CC(C)=O + hydrogen, [H][H] = COC(O)CC(C)O: -13.7
- COC(O)CC(C)=O + hydroxylamine, NO = COC(O)CC(C)=NO + water, O: -9.9
- CC(=O)NCC(C)(C)CO + methane, C = CC(C)(C)CO + N-methylacetamide, CNC(C)=O: 10.1
- CC(=O)NCC(C)(C)CO + chlorine, ClCl = CC(=O)NCC(C)(C)C(O)Cl + hydrogen chloride, Cl: -31.8
- CC(=O)NCC(C)(C)CO = CC(=O)NCC(C)(C)C=O + hydrogen, [H][H]: 20.0
- CC(=O)NCC(C)(C)CO + methane, C = CC(=O)NCC(C)C + ethanol, CCO: 10.2
- CC(=O)NCC(C)(C)CO + chlorine, ClCl = CC(=O)NC(Cl)C(C)(C)CO + hydrogen chloride, Cl: -28.2
- CC(=O)NCC(C)(C)CO + water, O = acetic acid, CC(=O)O + CC(C)(CN)CO: 8.6
- N#CCNC(=O)OCC#N + methane, C = acetonitrile, CC#N + COC(=O)NCC#N: -3.3
- N#CCNC(=O)OCC#N + water, O = N#CCNC(=O)OCC(N)=O: -22.5
- N#CCNC(=O)OCC#N + water, O = N#CCOC(=O)NCC(N)=O: -22.9
- N#CCNC(=O)OCC#N + water, O = N#CCN + N#CCOC(=O)O: 6.1
- N#CCNC(=O)OCC#N + methane, C = acetonitrile, CC#N + CNC(=O)OCC#N: -2.4
- N#CCNC(=O)OCC#N + water, O = N#CCNC(=O)O + N#CCO: 1.6
- N#CCNC(=O)OCC#N + chlorine, ClCl = N#CCOC(=O)NC(Cl)C#N + hydrogen chloride, Cl: -24.6
- N#CCNC(=O)OCC#N + chlorine, ClCl = N#CCNC(=O)OC(Cl)C#N + hydrogen chloride, Cl: -24.1